# Enthalpies of homolysis, calculated (gas phase, 298.15 K, from a machine-learned potential, ±2 kJ/mol)

## Oc1nc2ccc(S)cc2[nH]1

bond	radicals formed	enthalpy of homolysis (kJ/mol)
S-H	Oc1nc2ccc([S])cc2[nH]1 + [H]	325
O-H	[O]c1nc2ccc(S)cc2[nH]1 + [H]	331
C-S	Oc1nc2cc[c]cc2[nH]1 + [SH]	367
N-H	OC1=Nc2ccc(S)cc2[N]1 + [H]	381
C-H	Oc1nc2c[c]c(S)cc2[nH]1 + [H]	474
C-H	Oc1nc2ccc(S)[c]c2[nH]1 + [H]	477
C-H	Oc1nc2[c]cc(S)cc2[nH]1 + [H]	479
C-O	[OH] + Sc1ccc2n[c][nH]c2c1	506

## Sc1ccc2nc(-c3ccccc3)[nH]c2c1

bond	radicals formed	enthalpy of homolysis (kJ/mol)
S-H	[S]c1ccc2nc(-c3ccccc3)[nH]c2c1 + [H]	326
C-S	[SH] + [c]1ccc2nc(-c3ccccc3)[nH]c2c1	367
N-H	Sc1ccc2c(c1)[N]C(c1ccccc1)=N2 + [H]	385
C-H	Sc1ccc2nc(-c3[c]cccc3)[nH]c2c1 + [H]	466
C-H	Sc1ccc2nc(-c3c[c]ccc3)[nH]c2c1 + [H]	472
C-H	Sc1ccc2nc(-c3cc[c]cc3)[nH]c2c1 + [H]	473
C-H	Sc1[c]cc2nc(-c3ccccc3)[nH]c2c1 + [H]	473
C-H	Sc1[c]c2[nH]c(-c3ccccc3)nc2cc1 + [H]	476
C-H	Sc1c[c]c2nc(-c3ccccc3)[nH]c2c1 + [H]	479
C-C	Sc1ccc2n[c][nH]c2c1 + [c]1ccccc1	521

## Sc1ccc2nc(Br)[nH]c2c1

bond	radicals formed	enthalpy of homolysis (kJ/mol)
S-H	[S]c1ccc2nc(Br)[nH]c2c1 + [H]	330
C-Br	Sc1ccc2n[c][nH]c2c1 + [Br]	349
C-S	[SH] + Brc1nc2cc[c]cc2[nH]1	367
N-H	Sc1ccc2c(c1)[N]C(Br)=N2 + [H]	393
C-H	Sc1[c]cc2nc(Br)[nH]c2c1 + [H]	474
C-H	Sc1[c]c2[nH]c(Br)nc2cc1 + [H]	477
C-H	Sc1c[c]c2nc(Br)[nH]c2c1 + [H]	480

## Sc1ccc2nc(Cc3ccccc3)[nH]c2c1

bond	radicals formed	enthalpy of homolysis (kJ/mol)
S-H	[S]c1ccc2nc(Cc3ccccc3)[nH]c2c1 + [H]	326
C-H	Sc1ccc2nc([CH]c3ccccc3)[nH]c2c1 + [H]	346
C-S	[SH] + [c]1ccc2nc(Cc3ccccc3)[nH]c2c1	367
C-C	[CH2]c1nc2ccc(S)cc2[nH]1 + [c]1ccccc1	383
N-H	Sc1ccc2c(c1)[N]C(Cc1ccccc1)=N2 + [H]	401
C-C	Sc1ccc2n[c][nH]c2c1 + [CH2]c1ccccc1	411
C-H	Sc1ccc2nc(Cc3[c]cccc3)[nH]c2c1 + [H]	471
C-H	Sc1ccc2nc(Cc3c[c]ccc3)[nH]c2c1 + [H]	472
C-H	Sc1ccc2nc(Cc3cc[c]cc3)[nH]c2c1 + [H]	473
C-H	Sc1[c]cc2nc(Cc3ccccc3)[nH]c2c1 + [H]	473
C-H	Sc1[c]c2[nH]c(Cc3ccccc3)nc2cc1 + [H]	476
C-H	Sc1c[c]c2nc(Cc3ccccc3)[nH]c2c1 + [H]	478

## Sc1ccc2nc(S)[nH]c2c1

bond	radicals formed	enthalpy of homolysis (kJ/mol)
S-H	[S]c1nc2ccc(S)cc2[nH]1 + [H]	325
S-H	[S]c1ccc2nc(S)[nH]c2c1 + [H]	327
C-S	[SH] + Sc1nc2cc[c]cc2[nH]1	367
N-H	SC1=Nc2ccc(S)cc2[N]1 + [H]	380
C-S	Sc1ccc2n[c][nH]c2c1 + [SH]	384
C-H	Sc1[c]cc2nc(S)[nH]c2c1 + [H]	474
C-H	Sc1[c]c2[nH]c(S)nc2cc1 + [H]	477
C-H	Sc1c[c]c2nc(S)[nH]c2c1 + [H]	479

## Sc1ccc2nc[nH]c2c1

bond	radicals formed	enthalpy of homolysis (kJ/mol)
S-H	[S]c1ccc2nc[nH]c2c1 + [H]	329
C-S	[SH] + [c]1ccc2nc[nH]c2c1	367
N-H	Sc1ccc2c(c1)[N]C=N2 + [H]	402
C-H	Sc1[c]cc2nc[nH]c2c1 + [H]	474
C-H	Sc1[c]c2[nH]cnc2cc1 + [H]	476
C-H	Sc1c[c]c2nc[nH]c2c1 + [H]	479
C-H	Sc1ccc2n[c][nH]c2c1 + [H]	485

## Sc1nc2ccc(Br)cc2[nH]1

bond	radicals formed	enthalpy of homolysis (kJ/mol)
S-H	[S]c1nc2ccc(Br)cc2[nH]1 + [H]	331
C-Br	Sc1nc2cc[c]cc2[nH]1 + [Br]	344
C-S	[SH] + Brc1ccc2n[c][nH]c2c1	385
N-H	SC1=Nc2ccc(Br)cc2[N]1 + [H]	391
C-H	Sc1nc2c[c]c(Br)cc2[nH]1 + [H]	478
C-H	Sc1nc2[c]cc(Br)cc2[nH]1 + [H]	480
C-H	Sc1nc2ccc(Br)[c]c2[nH]1 + [H]	481

## Sc1nc2ccc(C3CC3)cc2[nH]1

bond	radicals formed	enthalpy of homolysis (kJ/mol)
S-H	[S]c1nc2ccc(C3CC3)cc2[nH]1 + [H]	324
N-H	SC1=Nc2ccc(C3CC3)cc2[N]1 + [H]	382
C-S	[SH] + [c]1nc2ccc(C3CC3)cc2[nH]1	384
C-H	Sc1nc2ccc([C]3CC3)cc2[nH]1 + [H]	406
C-H	Sc1nc2ccc(C3[CH]C3)cc2[nH]1 + [H]	452
C-H	Sc1nc2c[c]c(C3CC3)cc2[nH]1 + [H]	470
C-C	Sc1nc2cc[c]cc2[nH]1 + [CH]1CC1	471
C-H	Sc1nc2ccc(C3CC3)[c]c2[nH]1 + [H]	474
C-H	Sc1nc2[c]cc(C3CC3)cc2[nH]1 + [H]	479